## Bonds broken and formed, computed (isolated molecules, 298.15 K, bond dissociation enthalpies in kcal/mol, ±0.7 kcal/mol)

O=C=C(CCc1ccccc1)Cc1ccccc1 + chloromethane, CCl → ethylbenzene, CCc1ccccc1 + O=C=C(CCl)Cc1ccccc1: ΔH -0.1 kcal/mol
  broken: C-C in O=C=C(CCc1ccccc1)Cc1ccccc1 68.2, C-Cl in chloromethane, CCl 83.6
  formed: C-C in ethylbenzene, CCc1ccccc1 77.5, C-Cl in O=C=C(CCl)Cc1ccccc1 74.4